Enthalpies of isomers, computed (gas phase, 298.15 K, machine-learned potential, ±0.3 kcal/mol)

C6H6ClNO2S:

| isomer | relative enthalpy (kcal/mol) |
| --- | --- |
| O=C(O)[C@@H](Cl)Nc1cccs1 | 0.0 |
| NS(=O)(=O)c1ccc(Cl)cc1 | 5.0 |
| NS(=O)(=O)c1cccc(Cl)c1 | 5.4 |
| NS(=O)(=O)c1ccccc1Cl | 7.1 |
| CS(=O)(=O)c1cccc(Cl)n1 | 14.1 |
| CS(=O)(=O)c1ccnc(Cl)c1 | 15.2 |
| CS(=O)(=O)c1ccncc1Cl | 19.6 |
| S[C@@]1(Cl)COc2conc2C1 | 48.8 |

C15H20O2:

| isomer | relative enthalpy (kcal/mol) |
| --- | --- |
| CC(=O)O[C@@H]1CCCC[C@H]1Cc1ccccc1 | 0.0 |
| CC(=O)O[C@@H]1CCCC[C@@H]1Cc1ccccc1 | 0.7 |

C11H21ClNOPS:

| isomer | relative enthalpy (kcal/mol) |
| --- | --- |
| CCO[C@@H]1C[C@@H]2NCS[C@@H]2[C@H]([P@@](C)CCl)C1 | 0.0 |
| CCO[C@@H]1C[C@@H]([P@@](C)CCl)[C@@H]2SCN[C@@H]2C1 | 1.2 |
| CCO[C@@H]1C[C@@H]([P@](C)CCl)[C@H]2SCN[C@@H]2C1 | 1.4 |
| CCO[C@@H]1C[C@@H]([P@](C)CCl)[C@@H]2SCN[C@@H]2C1 | 1.5 |

C14H26N4O2Si:

| isomer | relative enthalpy (kcal/mol) |
| --- | --- |
| CC[C@@H]1N[C@H](CC(=O)n2ccnn2)COC[C@H]1[Si](C)(C)C | 0.0 |
| CC[C@@H]1N[C@H](CC(=O)n2ccnn2)COC[C@@H]1[Si](C)(C)C | 2.4 |
| CC[C@@H]1N[C@@H](CC(=O)n2ccnn2)COC[C@H]1[Si](C)(C)C | 2.5 |
| CC[C@@H]1N[C@@H](CC(=O)n2ccnn2)COC[C@@H]1[Si](C)(C)C | 3.3 |

C7H14ClN:

| isomer | relative enthalpy (kcal/mol) |
| --- | --- |
| C/N=C(\CCl)C(C)(C)C | 0.0 |
| NC[C@@H](CCCl)C1CC1 | 9.6 |
| C=CC[C@@H](Cl)CN(C)C | 13.4 |

C11H20N2O2S:

| isomer | relative enthalpy (kcal/mol) |
| --- | --- |
| O=S(=O)(N[C@@H]1CCNC1)[C@@H]1C[C@H]2CC[C@H]2C1 | 0.0 |
| O=S(=O)(N[C@@H]1CCNC1)[C@H]1C[C@H]2CC[C@H]2C1 | 2.2 |
| O=S(=O)(N[C@@H]1CCNC1)C1C[C@@H]2CC[C@H]2C1 | 20.0 |
| O=S(=O)(N[C@@H]1CCNC1)C1C[C@H]2CC[C@@H]2C1 | 20.0 |

C10H19BN2O6:

| isomer | relative enthalpy (kcal/mol) |
| --- | --- |
| N[C@@H]1CCC[C@H]2N[C@@H](B(O)O)O[C@@]12C[C@H](O)C(=O)O | 0.0 |
| N[C@@H]1CCC[C@@H]2N[C@@H](B(O)O)O[C@]12C[C@@H](O)C(=O)O | 1.7 |
| N[C@@H]1CCC[C@@H]2N[C@H](B(O)O)O[C@]12C[C@@H](O)C(=O)O | 2.9 |
| N[C@@H]1CCC[C@@H]2N[C@H](B(O)O)O[C@@]12C[C@@H](O)C(=O)O | 5.5 |

C11H18N2O3:

| isomer | relative enthalpy (kcal/mol) |
| --- | --- |
| COC(=O)[C@@H]1C[C@@H]2CNC[C@@H]2C[C@H]1/C=N/O | 0.0 |
| COC(=O)[C@@H]1C[C@@H]2CNC[C@H]2C[C@H]1/C=N/O | 0.2 |
| COC(=O)[C@@H]1C[C@@H]2CNC[C@H]2C[C@H]1/C=N\O | 1.4 |
| COC(=O)[C@@H]1C[C@@H]2CNC[C@@H]2C[C@@H]1/C=N/O | 2.9 |